Reaction energies (computed, isolated molecules, 298.15 K, ±2 kJ/mol)

reaction                                     ΔH (kJ/mol)  ΔG (kJ/mol)
NCCCC(F)(F)F + C ⇌ CCCC(F)(F)F + CN          20           12
NCCCC(F)(F)F + ClCl ⇌ NCCC(Cl)C(F)(F)F + Cl  -110         -106
NCCCC(F)(F)F + ClCl ⇌ NCC(Cl)CC(F)(F)F + Cl  -122         -118
NCCCC(F)(F)F + C ⇌ CCC(F)(F)F + CCN          12           4